Bond dissociation enthalpies (computed, gas phase, 298.15 K, ±0.5 kcal/mol):

**CS(=O)(=O)c1csc(Cc2ccccc2)n1**

bond	radicals formed	bond dissociation enthalpy (kcal/mol)
C-S	methyl radical ([CH3]) + O=[S](=O)c1csc(Cc2ccccc2)n1	73.5
C-H	CS(=O)(=O)c1csc([CH]c2ccccc2)n1 + hydrogen atom ([H])	80.2
C-S	C[S](=O)=O + [c]1csc(Cc2ccccc2)n1	83.0
C-C	[CH2]c1nc(S(C)(=O)=O)cs1 + phenyl radical ([c]1ccccc1)	91.1
C-C	CS(=O)(=O)c1cs[c]n1 + benzyl radical ([CH2]c1ccccc1)	93.7
C-H	[CH2]S(=O)(=O)c1csc(Cc2ccccc2)n1 + hydrogen atom ([H])	104.7
C-H	CS(=O)(=O)c1csc(Cc2[c]cccc2)n1 + hydrogen atom ([H])	112.7
C-H	CS(=O)(=O)c1csc(Cc2c[c]ccc2)n1 + hydrogen atom ([H])	112.8
C-H	CS(=O)(=O)c1csc(Cc2cc[c]cc2)n1 + hydrogen atom ([H])	113.1
C-H	CS(=O)(=O)c1[c]sc(Cc2ccccc2)n1 + hydrogen atom ([H])	120.7

**CC(=O)OCC(C)CC#N**

bond	radicals formed	bond dissociation enthalpy (kcal/mol)
C-C	C[CH]COC(C)=O + [CH2]C#N	83.2
C-O	CC([O])=O + [CH2]C(C)CC#N	89.6
C-C	[CH2]OC(C)=O + C[CH]CC#N	89.8
C-C	CC(=O)OC[CH]CC#N + methyl radical ([CH3])	91.5
C-H	CC(=O)OCC(C)[CH]C#N + hydrogen atom ([H])	93.3
C-C	methyl radical ([CH3]) + CC(CC#N)CO[C]=O	94.7
C-H	C[C](CC#N)COC(C)=O + hydrogen atom ([H])	97.8
C-H	CC(=O)O[CH]C(C)CC#N + hydrogen atom ([H])	98.4
C-H	[CH2]C(=O)OCC(C)CC#N + hydrogen atom ([H])	98.6
C-O	acetyl radical (C[C]=O) + CC(C[O])CC#N	99.7
C-H	[CH2]C(CC#N)COC(C)=O + hydrogen atom ([H])	102.2
C-C	[CH2]C(C)COC(C)=O + [C]#N	121.8

**SCCCS**

bond	radicals formed	bond dissociation enthalpy (kcal/mol)
C-S	sulfanyl radical ([SH]) + [CH2]CCS	75.0
C-C	[CH2]S + [CH2]CS	82.9
S-H	[S]CCCS + hydrogen atom ([H])	86.6
C-H	S[CH]CCS + hydrogen atom ([H])	93.9
C-H	SC[CH]CS + hydrogen atom ([H])	97.3